Bonds broken and formed, calculated (isolated molecules, 298.15 K, bond dissociation enthalpies in kJ/mol, ±2 kJ/mol):

CP(C)C(F)Cl + ClCl -> Cl + CP(CCl)C(F)Cl: ΔH -107.9 kJ/mol
  broken: H-C in CP(C)C(F)Cl 414.0, Cl-Cl in ClCl 242.0
  formed: H-Cl in Cl 431.1, C-Cl in CP(CCl)C(F)Cl 332.8

FC(Cl)Oc1ccccc1 + O -> Oc1ccccc1 + OC(F)Cl: ΔH -7.7 kJ/mol
  broken: C-O in FC(Cl)Oc1ccccc1 426.6, O-H in O 496.4
  formed: C-O in Oc1ccccc1 465.9, O-H in OC(F)Cl 464.8

FC(Cl)c1ccc(Cl)cc1 + [H][H] -> Cl + FCc1ccc(Cl)cc1: ΔH -57.8 kJ/mol
  broken: Cl-C in FC(Cl)c1ccc(Cl)cc1 301.7, H-H in [H][H] 435.4
  formed: Cl-H in Cl 431.1, C-H in FCc1ccc(Cl)cc1 363.8